**Conformers of CC(=O)[C@H]1C[C@H]1/C=C\C(=O)O, computed (isolated molecules, atoms numbered as in the SMILES, hydrogens last, ±0.4 kJ/mol)**

conformer,shape,relative energy (kJ/mol)
1,C1-C2-C4-C5 163°; C5-C6-C7-C8 -149°; C7-C8-C9-O10 -2°; C8-C9-O11-H21 -180°,0.00
2,C1-C2-C4-C5 167°; C5-C6-C7-C8 -149°; C7-C8-C9-O10 179°; C8-C9-O11-H21 -180°,7.53